Computed geometry (gas phase, Å, at the energy minimum)

C=COCC(=C)CN, C6H11NO

Rotational constants (GHz): 3.713, 1.112, 0.895

19
C=COCC(=C)CN
H 0.08 -1.80 1.89
H -2.39 2.56 0.18
H -0.34 -0.04 -1.08
H -0.30 2.21 1.14
H 2.43 -1.25 -3.29
C -0.42 -0.85 2.01
H 1.37 0.09 -2.59
C -0.37 0.08 1.05
C 0.36 -0.10 -0.24
H 1.08 0.71 -0.37
C 1.72 -1.63 -1.38
N -2.01 1.63 0.13
H 2.20 -2.59 -1.30
O 1.03 -1.35 -0.25
C -1.05 1.41 1.21
H -0.96 -0.66 2.92
C 1.84 -0.87 -2.47
H -2.78 0.99 0.22
H -1.48 1.47 2.21

C=COCC(=C)CO, C6H10O2

Rotational constants (GHz): 3.548, 1.250, 0.993

18
C=COCC(=C)CO
H 1.63 2.08 1.36
O -2.19 -1.33 -0.47
H 1.02 2.46 3.07
H -1.56 -1.23 -2.39
C 0.93 -1.53 -1.74
C 0.08 -0.71 -1.12
H 0.45 1.28 -0.44
H -0.69 0.77 2.93
O -0.28 0.11 1.08
C 0.54 0.25 -0.08
H 1.59 0.06 0.19
C -0.01 0.95 2.11
C -1.39 -0.69 -1.46
H -1.72 0.35 -1.60
H -1.92 -0.96 0.38
H 1.98 -1.55 -1.47
H 0.60 -2.18 -2.53
C 0.94 1.88 2.17

C=COCC(=C)COC, C7H12O2

Rotational constants (GHz): 2.163, 0.993, 0.753

21
C=COCC(=C)COC
O -1.23 -0.62 -1.30
C -0.15 1.80 2.88
H -1.55 0.93 -2.63
H 0.77 3.02 1.42
H 2.09 -2.34 0.89
C 0.17 -0.64 -1.46
C 0.46 2.03 1.71
H -0.33 2.64 3.53
H 1.85 -2.70 -0.91
H 0.52 0.36 -1.74
O 0.78 1.13 0.76
C -1.87 -0.10 -2.44
C 1.62 -2.08 -0.06
H 0.93 -0.57 1.93
H -2.94 -0.11 -2.26
H 0.46 -1.34 -2.25
C 0.79 -1.05 -0.16
C 0.41 -0.22 1.03
H -0.66 -0.27 1.20
H -0.47 0.82 3.20
H -1.65 -0.70 -3.33